**Enthalpies of isomers of C3H5NO2, computed (gas phase, 298.15 K, machine-learned potential, ±0.7 kJ/mol)**

isomer	ΔH relative to the lowest isomer listed (kJ/mol)
N/C=C\C(=O)O	0
N/C=C/C(=O)O	17